Conformers, computed (isolated molecules, atoms numbered as in the SMILES, hydrogens last, from a machine-learned potential, ±0.1 kcal/mol)

NC(=O)c1ccc2cccc(F)c2c1

| conformer | shape | ΔE (kcal/mol) |
| --- | --- | --- |
| 1 | H15-N1-C2-O3 160°; N1-C2-C4-C5 161° | 0.00 |
| 2 | H15-N1-C2-O3 -159°; N1-C2-C4-C5 21° | 0.83 |

NC(=O)c1ccc2cccc(N)c2c1

| conformer | shape | ΔE (kcal/mol) |
| --- | --- | --- |
| 1 | H15-N1-C2-O3 159°; N1-C2-C4-C5 -18°; C10-C11-N12-H22 -18° | 0.00 |
| 2 | H15-N1-C2-O3 -10°; N1-C2-C4-C5 -158°; C10-C11-N12-H22 -141° | 0.18 |
| 3 | H15-N1-C2-O3 -10°; N1-C2-C4-C5 15°; C10-C11-N12-H22 -150° | 0.19 |
| 4 | H15-N1-C2-O3 -10°; N1-C2-C4-C5 -163°; C10-C11-N12-H22 142° | 0.70 |

NC(=O)c1ccc2cccc(O)c2c1

| conformer | shape | ΔE (kcal/mol) |
| --- | --- | --- |
| 1 | H15-N1-C2-O3 -9°; N1-C2-C4-C5 -162°; C10-C11-O12-H22 -1° | 0.00 |
| 2 | H15-N1-C2-O3 -159°; N1-C2-C4-C5 20°; C10-C11-O12-H22 0° | 0.92 |
| 3 | H15-N1-C2-O3 -161°; N1-C2-C4-C5 16°; C10-C11-O12-H22 179° | 1.24 |
| 4 | H15-N1-C2-O3 -10°; N1-C2-C4-C5 -157°; C10-C11-O12-H22 -168° | 2.08 |

NC(=O)c1cccc2ccc(C(=O)O)cc12

| conformer | shape | ΔE (kcal/mol) |
| --- | --- | --- |
| 1 | H17-N1-C2-O3 163°; N1-C2-C4-C5 -41°; C10-C11-C12-O13 -1°; C11-C12-O14-H24 179° | 0.00 |
| 2 | H17-N1-C2-O3 -9°; N1-C2-C4-C5 43°; C10-C11-C12-O13 -177°; C11-C12-O14-H24 -180° | 0.69 |
| 3 | H17-N1-C2-O3 -163°; N1-C2-C4-C5 -137°; C10-C11-C12-O13 -1°; C11-C12-O14-H24 179° | 0.80 |
| 4 | H17-N1-C2-O3 6°; N1-C2-C4-C5 137°; C10-C11-C12-O13 -177°; C11-C12-O14-H24 -180° | 0.98 |
| 5 | H17-N1-C2-O3 7°; N1-C2-C4-C5 -38°; C10-C11-C12-O13 18°; C11-C12-O14-H24 6° | 4.26 |

NC(=O)c1cccc2ccc(C3CC3)cc12

| conformer | shape | ΔE (kcal/mol) |
| --- | --- | --- |
| 1 | H17-N1-C2-O3 8°; N1-C2-C4-C5 -40°; C10-C11-C12-C13 -145° | 0.00 |
| 2 | H17-N1-C2-O3 -162°; N1-C2-C4-C5 40°; C10-C11-C12-C13 -37° | 0.02 |
| 3 | H17-N1-C2-O3 -163°; N1-C2-C4-C5 -137°; C10-C11-C12-C13 -35° | 0.92 |
| 4 | H17-N1-C2-O3 11°; N1-C2-C4-C5 136°; C10-C11-C12-C13 141° | 1.20 |
| 5 | H17-N1-C2-O3 163°; N1-C2-C4-C5 136°; C10-C11-C12-C13 -161° | 1.77 |

NC(=O)c1cccc2ccc(F)cc12

| conformer | shape | ΔE (kcal/mol) |
| --- | --- | --- |
| 1 | H15-N1-C2-O3 161°; N1-C2-C4-C5 -39° | 0.00 |
| 2 | H15-N1-C2-O3 -10°; N1-C2-C4-C5 -138° | 1.06 |